Calculated reaction energies (gas phase, 298.15 K, machine-learned potential, ±3 kJ/mol)

reaction: type | heat of reaction (kJ/mol) | ΔG (kJ/mol)
COC(=O)CC(=O)NCC=O + chlorine, ClCl → COC(=O)CC(=O)NC(Cl)C=O + hydrogen chloride, Cl: chlorination of a saturated carbon | -119.4 | -116.6
COC(=O)CC(=O)NCC=O + water, O → COC(=O)CC(=O)O + NCC=O: hydrolysis of the C(=O)-N bond | 33.8 | 27.3
COC(=O)CC(=O)NCC=O + methanol, CO → COC(=O)CC(=O)NCC(O)OC: addition of methanol to the carbonyl group | -60.9 | -3.4
COC(=O)CC(=O)NCC=O + methylamine, CN → CN=CCNC(=O)CC(=O)OC + water, O: imine formation with methylamine | -18.9 | -13.3
C=CCC=CC(=O)CC(C)C + bromine, BrBr → C=CCC(Br)C(Br)C(=O)CC(C)C: addition of bromine to the C=C bond | -111.6 | -60.1
C=CCC=CC(=O)CC(C)C + methane, C → propene, C=CC + CC=CC(=O)CC(C)C: exchange of groups with methane | 7.1 | -1.4
C=CCC=CC(=O)CC(C)C + methylamine, CN → C=CCC=CC(CC(C)C)=NC + water, O: imine formation with methylamine | -2.6 | 3.3
C=CCC=CC(=O)CC(C)C + hydrogen cyanide, C#N → C=CCC=CC(O)(C#N)CC(C)C: addition of hydrogen cyanide to the carbonyl group | -33.6 | 16.2
CCOc1nc2nc(NC(C)=O)nnc2nc1C(F)(F)F + chlorine, ClCl → CC(=O)Nc1nnc2nc(C(F)(F)F)c(OC(C)Cl)nc2n1 + hydrogen chloride, Cl: chlorination of a saturated carbon | -123.0 | -118.2
CCOc1nc2nc(NC(C)=O)nnc2nc1C(F)(F)F + water, O → acetic acid, CC(=O)O + CCOc1nc2nc(N)nnc2nc1C(F)(F)F: hydrolysis of the C(=O)-N bond | -17.1 | -29.1
CCOc1nc2nc(NC(C)=O)nnc2nc1C(F)(F)F + chlorine, ClCl → CCOc1nc2nc(NC(=O)CCl)nnc2nc1C(F)(F)F + hydrogen chloride, Cl: chlorination of a saturated carbon | -97.2 | -92.4
CCOc1nc2nc(NC(C)=O)nnc2nc1C(F)(F)F + methane, C → ethane, CC + COc1nc2nc(NC(C)=O)nnc2nc1C(F)(F)F: exchange of groups with methane | 26.0 | 22.7